Geometry of COc1ccc(N2C=CC=CC2)cc1, C12H13NO (computed, gas phase, Å, at the energy minimum):

Rotational constants (GHz): 2.537, 0.317, 0.288

27
COc1ccc(N2C=CC=CC2)cc1 C12H13NO
C 1.2495 -0.9262 4.5954
O 0.1666 -0.2058 4.0444
H -1.7061 0.9797 2.8346
H 1.1271 -0.8769 5.6721
H 1.2333 -1.9697 4.2749
C -1.1315 0.6876 0.7883
H -0.1853 -1.5104 -4.3253
H -1.0342 2.2570 -1.2808
C 0.3879 -0.5790 -2.3846
H -1.5281 2.5368 -3.6804
C -0.9772 0.5626 2.1546
H 0.4135 -1.5750 -1.9439
H 1.4331 -0.2408 -2.4879
H 1.8884 -1.2505 2.1994
N -0.3491 0.2917 -1.4793
C 0.8894 -0.5582 0.4419
H 1.6410 -0.9850 -0.2053
C -0.9703 0.4504 -4.1683
C -0.1880 0.1401 -0.0945
C -0.8552 1.4680 -1.9959
C 1.0381 -0.7032 1.8232
C -1.1329 1.6054 -3.3094
H -1.4296 0.4419 -5.1471
C -0.2930 -0.6187 -3.7247
C 0.1113 -0.1339 2.6849
H 2.2053 -0.4781 4.3177
H -2.0039 1.1901 0.3957